## Bond strengths (computed, gas phase, 298.15 K, ±2 kJ/mol)

### C=C(C)c1cccc(P(C)(C)=O)c1

| bond | radicals formed | bond dissociation enthalpy (kJ/mol) |
| --- | --- | --- |
| C-C | C=[C]C + CP(C)(=O)c1c[c]ccc1 | 473 |
| C-H | C=C(C)c1c[c]cc(P(C)(C)=O)c1 + hydrogen atom, [H] | 471 |
| C-H | C=C(C)c1cc[c]c(P(C)(C)=O)c1 + hydrogen atom, [H] | 468 |
| C-H | C=C(C)c1[c]ccc(P(C)(C)=O)c1 + hydrogen atom, [H] | 468 |
| C-H | [CH]=C(C)c1cccc(P(C)(C)=O)c1 + hydrogen atom, [H] | 466 |
| C-H | C=C(C)c1[c]c(P(C)(C)=O)ccc1 + hydrogen atom, [H] | 463 |
| C-H | [CH2]P(C)(=O)c1cccc(C(=C)C)c1 + hydrogen atom, [H] | 430 |
| C-P | C=C(C)c1c[c]ccc1 + C[P](C)=O | 407 |
| C-C | C=[C]c1cccc(P(C)(C)=O)c1 + methyl radical, [CH3] | 393 |
| C-H | [CH2]C(=C)c1cccc(P(C)(C)=O)c1 + hydrogen atom, [H] | 370 |
| C-P | C=C(C)c1cccc([P](C)=O)c1 + methyl radical, [CH3] | 357 |

### C=CCc1cccc(P(C)(C)=O)c1

| bond | radicals formed | bond dissociation enthalpy (kJ/mol) |
| --- | --- | --- |
| C-H | C=CCc1[c]ccc(P(C)(C)=O)c1 + hydrogen atom, [H] | 472 |
| C-H | C=CCc1c[c]cc(P(C)(C)=O)c1 + hydrogen atom, [H] | 471 |
| C-H | C=CCc1cc[c]c(P(C)(C)=O)c1 + hydrogen atom, [H] | 468 |
| C-H | C=CCc1[c]c(P(C)(C)=O)ccc1 + hydrogen atom, [H] | 466 |
| C-H | [CH]=CCc1cccc(P(C)(C)=O)c1 + hydrogen atom, [H] | 466 |
| C-H | C=[C]Cc1cccc(P(C)(C)=O)c1 + hydrogen atom, [H] | 451 |
| C-H | [CH2]P(C)(=O)c1cccc(CC=C)c1 + hydrogen atom, [H] | 431 |
| C-P | C=CCc1c[c]ccc1 + C[P](C)=O | 407 |
| C-C | vinyl radical, [CH]=C + [CH2]c1cccc(P(C)(C)=O)c1 | 370 |
| C-C | allyl radical, [CH2]C=C + CP(C)(=O)c1c[c]ccc1 | 370 |
| C-P | C=CCc1cccc([P](C)=O)c1 + methyl radical, [CH3] | 357 |
| C-H | C=C[CH]c1cccc(P(C)(C)=O)c1 + hydrogen atom, [H] | 342 |

### CC#Cc1cccc(P(C)(C)=O)c1

| bond | radicals formed | bond dissociation enthalpy (kJ/mol) |
| --- | --- | --- |
| C-C | [C]#CC + CP(C)(=O)c1c[c]ccc1 | 584 |
| C-C | methyl radical, [CH3] + [C]#Cc1cccc(P(C)(C)=O)c1 | 518 |
| C-H | CC#Cc1[c]ccc(P(C)(C)=O)c1 + hydrogen atom, [H] | 476 |
| C-H | CC#Cc1c[c]cc(P(C)(C)=O)c1 + hydrogen atom, [H] | 472 |
| C-H | CC#Cc1[c]c(P(C)(C)=O)ccc1 + hydrogen atom, [H] | 470 |
| C-H | CC#Cc1cc[c]c(P(C)(C)=O)c1 + hydrogen atom, [H] | 469 |
| C-H | [CH2]P(C)(=O)c1cccc(C#CC)c1 + hydrogen atom, [H] | 431 |
| C-P | CC#Cc1c[c]ccc1 + C[P](C)=O | 407 |
| C-H | [CH2]C#Cc1cccc(P(C)(C)=O)c1 + hydrogen atom, [H] | 370 |
| C-P | CC#Cc1cccc([P](C)=O)c1 + methyl radical, [CH3] | 358 |

### CC(=O)Cc1cccc(P(C)(C)=O)c1

| bond | radicals formed | bond dissociation enthalpy (kJ/mol) |
| --- | --- | --- |
| C-H | CC(=O)Cc1[c]ccc(P(C)(C)=O)c1 + hydrogen atom, [H] | 472 |
| C-H | CC(=O)Cc1c[c]cc(P(C)(C)=O)c1 + hydrogen atom, [H] | 471 |
| C-H | CC(=O)Cc1[c]c(P(C)(C)=O)ccc1 + hydrogen atom, [H] | 468 |
| C-H | CC(=O)Cc1cc[c]c(P(C)(C)=O)c1 + hydrogen atom, [H] | 468 |
| C-H | [CH2]P(C)(=O)c1cccc(CC(C)=O)c1 + hydrogen atom, [H] | 431 |
| C-P | CC(=O)Cc1c[c]ccc1 + C[P](C)=O | 408 |
| C-C | [CH2]C(C)=O + CP(C)(=O)c1c[c]ccc1 | 408 |
| C-H | [CH2]C(=O)Cc1cccc(P(C)(C)=O)c1 + hydrogen atom, [H] | 403 |
| C-P | CC(=O)Cc1cccc([P](C)=O)c1 + methyl radical, [CH3] | 358 |
| C-C | methyl radical, [CH3] + CP(C)(=O)c1cccc(C[C]=O)c1 | 356 |
| C-H | CC(=O)[CH]c1cccc(P(C)(C)=O)c1 + hydrogen atom, [H] | 349 |
| C-C | acetyl radical, C[C]=O + [CH2]c1cccc(P(C)(C)=O)c1 | 299 |